One bond to hydrogen stretched or pressed: calculated positions (bohr) and forces (hartree/bohr, ±0.00018); atoms in the order of the SMILES, hydrogens last

molecule                    bond    relaxed length (bohr)  length (bohr)  force on H, away from its neighbour (hartree/bohr)  energy above the relaxed shape (hartree)
N#CC/N=C\C=C/C(=O)O         C7–H15  2.043                  2.655          -0.0936                                             0.0387
NC[C@H](Br)CC[C@@H]1CO1     C5–H15  2.062                  1.815          0.1229                                              0.0134
C#CC/C=C/COCC=C             C9–H20  2.049                  2.254          -0.0533                                             0.0061
O[C@H](/C=C\C1CCC1)CF       C7–H18  2.058                  2.676          -0.0860                                             0.0361
O=C(CS)/N=C/S               S4–H10  2.527                  2.781          -0.0486                                             0.0069
CC#CC[C@H](Br)CC            C1–H10  2.055                  1.809          0.1256                                              0.0137
O=C(O)[C@H]1CC[C@@H](CO)C1  C8–H18  2.067                  2.273          -0.0494                                             0.0057
CC(=O)N[C@H](CO)CCCl        C1–H13  2.053                  2.668          -0.0903                                             0.0375

# N#CC/N=C\C=C/C(=O)O

16
positions, forces
N 6.402 2.365 -1.404 0.0006 -0.0002 0.0001
C 4.404 3.153 -1.795 -0.0005 0.0001 0.0000
C 1.838 4.090 -2.269 0.0001 0.0003 -0.0002
N 0.225 3.918 -0.026 0.0000 -0.0010 -0.0004
C -0.530 1.738 0.706 -0.0009 0.0012 0.0016
C 0.131 -0.702 -0.429 0.0032 -0.0053 -0.0041
C -0.832 -2.955 0.231 0.0281 -0.0661 -0.0386
C -2.785 -3.377 2.193 0.0001 -0.0089 -0.0012
O -3.945 -1.793 3.344 0.0013 0.0014 -0.0012
O -3.144 -5.873 2.550 -0.0005 0.0009 0.0006
H 1.057 3.061 -3.879 -0.0001 0.0000 0.0001
H 1.970 6.071 -2.801 -0.0001 -0.0002 0.0001
H -1.767 1.702 2.333 0.0001 0.0001 -0.0002
H 1.561 -0.717 -1.891 -0.0004 0.0004 0.0004
H 0.041 -5.152 -0.978 -0.0310 0.0772 0.0429
H -4.427 -6.029 3.838 0.0001 0.0001 0.0000

# NC[C@H](Br)CC[C@@H]1CO1

21
positions, forces
N -0.123 -2.409 4.282 -0.0001 0.0002 -0.0002
C 0.020 0.206 3.428 -0.0001 0.0003 0.0004
C -2.052 0.800 1.541 0.0020 -0.0008 0.0008
Br -5.316 0.870 3.338 -0.0001 -0.0001 -0.0002
C -2.289 -1.054 -0.641 0.0871 -0.0348 0.0696
C 0.129 -1.276 -2.204 0.0015 -0.0005 0.0015
C 0.908 1.170 -3.401 0.0002 0.0001 -0.0003
C 3.558 1.801 -3.845 -0.0004 0.0000 -0.0002
O 2.202 2.938 -1.799 0.0001 0.0001 0.0001
H -1.723 -2.665 5.302 0.0001 0.0001 0.0000
H 1.341 -2.799 5.444 0.0001 0.0000 0.0001
H -0.074 1.599 4.954 0.0001 0.0000 0.0000
H 1.815 0.486 2.454 -0.0002 0.0000 0.0001
H -1.825 2.729 0.875 -0.0001 -0.0001 0.0000
H -3.657 -0.520 -1.707 -0.0924 0.0365 -0.0723
H -2.778 -2.904 0.113 0.0019 -0.0006 0.0012
H 1.673 -1.987 -1.039 0.0003 -0.0001 -0.0003
H -0.191 -2.660 -3.701 0.0000 -0.0002 -0.0003
H -0.489 2.063 -4.612 0.0001 0.0001 0.0000
H 4.065 3.082 -5.356 -0.0001 0.0000 0.0000
H 4.998 0.463 -3.278 0.0001 -0.0001 0.0000

# C#CC/C=C/COCC=C

22
positions, forces
C -6.985 -3.622 -0.536 -0.0002 -0.0001 -0.0004
C -5.367 -3.110 0.981 0.0003 0.0002 0.0003
C -3.393 -2.488 2.806 -0.0002 -0.0007 0.0003
C -0.849 -1.955 1.654 0.0003 0.0002 -0.0004
C -0.303 -2.003 -0.802 -0.0003 -0.0002 0.0008
C 2.289 -1.494 -1.810 0.0000 0.0000 -0.0002
O 2.329 0.544 -3.560 -0.0002 -0.0001 0.0001
C 1.777 2.914 -2.436 0.0025 0.0003 -0.0017
C 3.792 3.752 -0.632 0.0453 0.0016 -0.0180
C 3.338 4.382 1.762 0.0025 0.0003 -0.0002
H -8.416 -4.077 -1.868 0.0001 0.0000 0.0002
H -3.215 -4.041 4.156 0.0000 0.0003 -0.0003
H -3.992 -0.851 3.912 0.0000 0.0001 0.0000
H 0.634 -1.502 2.998 -0.0001 0.0000 -0.0001
H -1.771 -2.425 -2.168 0.0001 0.0000 -0.0001
H 3.598 -1.143 -0.248 0.0000 0.0000 0.0000
H 2.973 -3.115 -2.878 0.0001 0.0000 -0.0001
H -0.050 2.867 -1.471 -0.0001 0.0000 0.0006
H 1.643 4.231 -4.014 0.0000 -0.0002 0.0002
H 5.890 3.833 -1.452 -0.0496 -0.0019 0.0193
H 1.442 4.290 2.527 -0.0002 -0.0002 -0.0003
H 4.825 5.018 3.007 -0.0001 0.0001 0.0001

# O[C@H](/C=C\C1CCC1)CF

23
positions, forces
O -6.069 2.385 -1.634 0.0002 0.0003 0.0002
C -3.847 0.961 -1.185 0.0000 -0.0002 0.0001
C -1.652 2.748 -1.265 -0.0002 -0.0002 -0.0002
C 0.621 2.309 -0.261 0.0008 0.0006 0.0001
C 1.408 0.015 1.155 -0.0004 -0.0003 0.0000
C 3.058 0.330 3.554 -0.0035 -0.0049 0.0020
C 4.507 -2.077 2.779 -0.0306 -0.0556 0.0269
C 3.575 -1.629 0.053 -0.0033 -0.0049 0.0026
C -3.546 -1.050 -3.196 0.0001 0.0000 0.0005
F -5.658 -2.622 -3.135 0.0000 0.0000 -0.0002
H -7.446 1.209 -1.760 -0.0003 -0.0002 -0.0001
H -3.968 0.023 0.655 0.0000 0.0001 -0.0003
H -2.008 4.482 -2.293 0.0000 -0.0001 0.0001
H 2.075 3.738 -0.505 -0.0003 -0.0001 -0.0001
H -0.204 -1.193 1.589 0.0005 -0.0002 0.0001
H 4.251 2.002 3.380 0.0014 -0.0005 -0.0001
H 2.103 0.368 5.374 0.0003 0.0005 -0.0005
H 3.384 -4.263 3.837 0.0366 0.0701 -0.0339
H 6.534 -2.136 3.111 -0.0026 -0.0054 0.0025
H 3.058 -3.255 -1.096 0.0001 0.0007 -0.0002
H 4.898 -0.451 -0.999 0.0013 0.0001 0.0007
H -3.456 -0.193 -5.065 0.0000 0.0000 -0.0003
H -1.878 -2.205 -2.853 -0.0002 0.0001 0.0000

# O=C(CS)/N=C/S

12
positions, forces
O 3.256 -0.624 2.059 0.0004 -0.0001 0.0005
C 1.795 -0.326 0.334 -0.0002 0.0002 -0.0005
C 2.523 0.846 -2.152 -0.0013 -0.0008 -0.0002
S 0.796 3.757 -2.699 -0.0430 -0.0203 -0.0040
N -0.774 -1.115 0.392 -0.0005 -0.0002 0.0002
C -1.802 -1.025 2.569 0.0003 0.0001 -0.0001
S -4.867 -1.995 3.166 0.0001 -0.0001 -0.0003
H 2.163 -0.474 -3.686 0.0002 0.0001 0.0002
H 4.514 1.336 -2.102 0.0004 0.0005 0.0000
H -1.704 2.559 -2.918 0.0438 0.0206 0.0040
H -0.810 -0.317 4.232 -0.0001 0.0000 -0.0001
H -5.320 -2.731 0.786 0.0000 -0.0001 0.0002

# CC#CC[C@H](Br)CC

19
positions, forces
C 6.605 1.719 -0.060 -0.0487 -0.0391 -0.1023
C 4.394 0.154 0.465 -0.0023 -0.0019 -0.0006
C 2.587 -1.171 0.891 0.0016 0.0013 -0.0004
C 0.348 -2.705 1.415 -0.0003 -0.0006 -0.0001
C -2.053 -1.112 1.280 0.0002 -0.0006 -0.0002
Br -4.867 -3.221 2.456 0.0000 0.0000 0.0000
C -2.605 -0.110 -1.344 0.0003 0.0007 0.0000
C -4.811 1.726 -1.450 0.0006 0.0004 0.0000
H 6.089 3.348 -1.205 -0.0007 -0.0009 -0.0017
H 7.358 2.322 1.470 0.0515 0.0415 0.1068
H 8.024 0.641 -1.087 -0.0010 -0.0005 -0.0019
H 0.208 -4.250 0.054 0.0000 0.0003 0.0002
H 0.507 -3.556 3.283 -0.0001 0.0001 0.0000
H -1.962 0.418 2.650 -0.0001 0.0002 0.0001
H -2.926 -1.705 -2.610 0.0000 -0.0004 0.0000
H -0.879 0.831 -1.981 -0.0003 0.0000 0.0001
H -5.060 2.450 -3.360 0.0000 0.0000 -0.0001
H -6.562 0.818 -0.876 -0.0004 -0.0003 0.0002
H -4.483 3.333 -0.201 -0.0001 -0.0002 -0.0001

# O=C(O)[C@H]1CC[C@@H](CO)C1

22
positions, forces
O -2.298 -2.181 3.098 0.0002 0.0002 0.0006
C -1.105 -0.376 3.808 -0.0004 0.0000 -0.0003
O -0.276 -0.160 6.213 -0.0001 -0.0003 0.0002
C -0.293 1.841 2.219 0.0002 -0.0007 -0.0001
C 2.504 1.509 1.484 0.0001 0.0008 -0.0006
C 2.379 -0.346 -0.720 0.0002 0.0007 0.0001
C 0.055 0.502 -2.239 -0.0009 -0.0028 0.0014
C -1.300 -1.673 -3.499 -0.0106 -0.0299 0.0297
O 0.420 -2.834 -5.212 -0.0020 0.0009 0.0025
C -1.670 1.898 -0.331 -0.0004 0.0005 0.0002
H -0.823 -1.671 7.077 0.0001 0.0002 -0.0002
H -0.584 3.541 3.339 0.0000 0.0003 0.0001
H 3.225 3.333 0.842 -0.0001 -0.0005 0.0002
H 3.678 0.877 3.050 0.0001 0.0000 0.0002
H 4.092 -0.373 -1.854 0.0002 0.0000 0.0000
H 2.075 -2.260 -0.012 -0.0003 -0.0003 -0.0001
H 0.653 1.810 -3.716 0.0000 0.0001 -0.0005
H -1.983 -3.143 -1.905 0.0143 0.0325 -0.0343
H -2.968 -0.978 -4.504 -0.0007 -0.0016 0.0010
H -0.367 -4.314 -5.896 -0.0002 0.0000 -0.0001
H -1.956 3.851 -0.908 0.0000 0.0001 0.0000
H -3.523 1.010 -0.188 0.0003 -0.0001 -0.0001

# CC(=O)N[C@H](CO)CCCl

22
positions, forces
C 0.035 -0.351 6.198 -0.0440 0.0406 0.0429
C -0.647 0.148 3.479 -0.0064 0.0039 0.0034
O -2.859 0.196 2.794 0.0007 -0.0009 -0.0011
N 1.317 0.519 1.888 0.0017 0.0000 0.0013
C 1.122 0.745 -0.863 0.0001 -0.0006 0.0000
C -0.735 2.804 -1.716 -0.0007 0.0004 0.0002
O -3.241 1.983 -1.991 0.0001 0.0000 -0.0002
C 0.561 -1.831 -2.049 0.0003 0.0002 -0.0003
C 0.440 -1.681 -4.903 0.0000 -0.0001 0.0002
Cl 0.149 -4.772 -6.233 0.0000 -0.0001 -0.0001
H -0.319 -2.337 6.600 -0.0038 0.0026 0.0035
H 1.998 0.080 6.631 -0.0024 0.0030 0.0031
H -1.570 1.100 7.759 0.0544 -0.0491 -0.0528
H 3.058 0.359 2.624 0.0001 0.0001 -0.0002
H 2.996 1.367 -1.469 -0.0001 -0.0001 0.0002
H -0.138 3.463 -3.575 0.0001 0.0000 -0.0001
H -0.587 4.403 -0.411 0.0002 -0.0001 -0.0001
H -3.721 1.312 -0.354 0.0001 -0.0001 0.0001
H -1.231 -2.534 -1.325 -0.0003 -0.0002 0.0001
H 2.036 -3.157 -1.491 0.0000 0.0000 0.0000
H 2.152 -0.869 -5.701 0.0000 0.0001 0.0000
H -1.195 -0.611 -5.524 0.0000 0.0001 0.0000